# Geometry, calculated (isolated molecules, Å, at the energy minimum)

## C[C@H]1N[C@H]1c1ccc(N)cc1, C9H12N2

Rotational constants (GHz): 2.792, 0.614, 0.591

23
C[C@H]1N[C@H]1c1ccc(N)cc1 C9H12N2
N 1.00 2.44 -0.79
C -0.20 0.22 -0.57
C 1.01 -0.45 -0.42
H 0.75 -4.38 -0.10
H 2.00 -2.33 -0.08
C -0.26 1.69 -0.80
H -2.28 -2.44 -0.19
H -0.91 -4.43 -0.17
H 0.97 3.17 -1.48
C -0.14 -2.56 -0.11
C -1.38 -0.52 -0.49
H 0.91 1.34 1.66
H 1.03 3.04 2.11
H -0.51 2.19 2.28
H -1.00 1.99 -1.55
C -1.35 -1.89 -0.26
H 1.93 0.11 -0.49
H -0.56 3.61 0.18
C 0.38 2.29 1.66
C 0.00 2.69 0.26
N -0.11 -3.93 0.17
C 1.05 -1.82 -0.20
H -2.33 -0.02 -0.61

## C[C@H]1N[C@@H]1c1ccc(N)cc1, C9H12N2

Rotational constants (GHz): 3.502, 0.540, 0.500

23
C[C@H]1N[C@@H]1c1ccc(N)cc1 C9H12N2
H -1.16 -3.93 -2.40
C 0.83 2.16 2.94
H -1.34 1.22 -0.90
N -1.39 -2.99 -2.68
C 0.91 -1.23 -0.39
H -0.89 1.44 1.77
C 0.35 -2.23 -1.17
H 1.97 0.95 0.78
H 0.76 1.39 3.71
H 1.89 2.36 2.76
H 0.84 -3.19 -1.25
C 0.31 0.02 -0.27
C 0.15 1.73 1.68
N 0.42 2.45 0.43
H 1.18 3.10 0.57
C 0.91 1.07 0.59
H -2.39 -2.90 -2.81
H 0.37 3.07 3.34
C -0.85 -2.00 -1.85
C -0.88 0.25 -0.96
H -2.38 -0.56 -2.27
C -1.45 -0.75 -1.74
H 1.84 -1.42 0.13

## FC(F)(F)Oc1cccc2ccc(Cc3cnon3)cc12, C14H9F3N2O2

Rotational constants (GHz): 0.488, 0.189, 0.150

30
FC(F)(F)Oc1cccc2ccc(Cc3cnon3)cc12 C14H9F3N2O2
H 3.41 -1.69 2.30
C -1.61 2.83 -1.74
C -1.14 -0.27 -1.03
C -0.37 -1.22 1.51
H -2.48 -1.27 1.94
F 4.33 0.46 1.06
C 1.96 -1.08 0.87
H -0.61 3.02 -1.40
C 0.05 -1.70 2.78
C 1.38 -1.86 3.06
C -1.60 0.27 -2.36
C 3.56 0.36 -0.03
N -3.45 1.87 -2.50
C -2.11 -0.57 -0.04
H -3.16 -0.43 -0.27
H -0.70 -1.93 3.52
C 0.19 -0.43 -0.74
F 2.71 1.39 0.00
C -2.20 1.63 -2.22
N -2.50 3.78 -1.75
H -0.75 0.32 -3.04
O -3.65 3.20 -2.22
H -2.34 -0.39 -2.81
O 2.92 -0.82 -0.12
H 1.69 -2.24 4.02
C -1.74 -1.04 1.19
H 0.94 -0.21 -1.49
C 2.36 -1.56 2.09
F 4.33 0.48 -1.10
C 0.60 -0.90 0.53

## C/N=C(/CB(O)O)CC(C)=O, C6H12BNO3

Rotational constants (GHz): 1.894, 0.599, 0.509

23
C/N=C(/CB(O)O)CC(C)=O C6H12BNO3
H -1.71 -0.90 1.14
C -0.39 -0.22 -0.39
H -2.41 0.37 0.14
C 0.15 0.80 2.45
H 1.01 0.77 1.78
H 0.30 1.57 3.20
H -1.65 1.98 -0.91
H -0.80 2.14 -2.46
N -0.03 0.61 -1.28
H -0.03 2.67 -0.97
C -1.50 0.03 0.62
O 2.19 -3.02 -1.08
O 1.95 -0.97 -2.21
B 1.54 -1.83 -1.25
C -1.10 1.07 1.66
H 2.91 -3.12 -1.71
H -0.42 -2.34 -0.40
H 1.36 -0.18 -2.16
H 0.66 -1.68 0.76
O -1.76 2.07 1.83
H 0.09 -0.18 2.93
C -0.68 1.91 -1.40
C 0.32 -1.55 -0.28

## CC(C)[C@H](O)Nc1nc(/C=C/[C@@H]2C[C@@H]3C[C@H](NO)[C@@]3(C)CO2)n[nH]1, C16H27N5O3

Rotational constants (GHz): 0.800, 0.061, 0.059

51
CC(C)[C@H](O)Nc1nc(/C=C/[C@@H]2C[C@@H]3C[C@H](NO)[C@@]3(C)CO2)n[nH]1 C16H27N5O3
H -0.19 -3.86 -2.90
H -3.55 -2.89 -2.15
H 0.92 -1.16 0.25
H 1.08 4.05 3.61
H -3.30 -1.29 -4.23
H 3.34 3.25 5.47
C -0.58 0.39 1.80
O -1.93 -2.19 -1.19
C -0.52 -2.20 -1.04
H 2.28 6.02 4.70
C -0.20 -3.09 -4.85
H 1.32 -2.03 -2.15
H -2.13 -3.82 -6.69
O -3.78 -3.95 -5.66
C -1.68 -3.58 -4.76
H -0.99 2.37 4.10
C -1.01 -0.52 0.76
H 0.96 2.63 6.01
H 4.77 4.58 3.86
C 3.85 4.08 3.55
N -1.45 1.07 2.53
N -2.51 -3.30 -5.90
C 0.26 -1.89 -2.34
C 1.56 3.37 4.33
H -4.40 -3.23 -5.77
H 3.67 5.70 5.74
H 4.13 3.13 3.11
H 2.04 5.24 6.26
O 0.64 3.31 5.41
C 2.91 3.95 4.74
H 0.55 -3.79 -5.21
H 0.10 -0.85 -2.63
N -0.63 1.79 3.36
C -0.32 -2.86 -3.33
C -1.84 -2.68 -3.50
H -0.14 -2.16 -5.43
N 1.71 2.04 3.79
H -2.27 -4.10 -1.93
C -0.15 -1.25 0.05
H -2.07 -0.60 0.59
C -2.26 -1.27 -3.89
H -0.22 -3.22 -0.73
H -1.71 -4.64 -4.48
C 0.65 1.50 3.09
N 0.74 0.63 2.11
H 2.58 1.87 3.31
C -2.48 -3.06 -2.19
H -1.67 -0.86 -4.71
H -2.19 -0.60 -3.04
H 3.39 4.69 2.77
C 2.71 5.31 5.41

## COCCNC(=O)CC(N)=O, C6H12N2O3

Rotational constants (GHz): 1.955, 0.474, 0.416

23
COCCNC(=O)CC(N)=O C6H12N2O3
H 0.06 2.52 2.57
N -0.85 0.10 -0.19
H 2.11 -2.25 -2.08
H -1.56 0.41 -2.14
C -0.86 0.94 0.86
H -1.10 -0.82 2.13
O 0.45 -0.26 3.97
O -0.72 2.15 0.76
H -2.02 0.62 2.60
H 1.39 -2.15 -3.70
H 1.42 -0.02 -1.64
H -0.92 -0.89 -0.04
H 0.86 -3.42 -2.57
C -0.65 0.56 -1.55
C 0.49 -0.20 -2.19
C 1.19 -2.39 -2.65
N 0.33 1.91 3.33
C -1.06 0.27 2.21
H -0.43 1.62 -1.51
H 1.09 2.16 3.94
H 0.63 0.12 -3.23
C 0.00 0.60 3.25
O 0.15 -1.57 -2.14